Enthalpies of isomers of C8H10O3S, calculated (isolated molecules, 298.15 K, ±0.01 eV)

isomer	enthalpy above the lowest of these (eV)
CC#C[C@H](O)/C=C/C(=O)[S@@](C)=O	0.033
CC#C[C@H](O)/C=C/C(=O)[S@](C)=O	0.036
CC#C[C@H](O)/C=C\C(=O)[S@](C)=O	0.000
CC#C[C@H](O)/C=C\C(=O)[S@@](C)=O	0.028